## Proton affinities of CC(=O)C(=O)C=CC(O)[SiH3] (calculated, gas phase, 298.15 K, from a machine-learned potential, ±2 kJ/mol)

ion formed,atom,proton affinity (kJ/mol)
CC(=O)C(=[OH+])C=CC(O)[SiH3],O,869.5
CC(=[OH+])C(=O)C=CC(O)[SiH3],O,835.2